**Conformers of CC(=O)c1cccc(-c2ccc([N+](=O)[O-])cc2)c1, calculated (gas phase, atoms numbered as in the SMILES, hydrogens last, ±0.1 kcal/mol)**

| conformer | shape | relative energy (kcal/mol) |
| --- | --- | --- |
| 1 | C1-C2-C4-C5 -1°; C7-C8-C9-C10 38°; C11-C12-N13-O14 -180° | 0.00 |
| 2 | C1-C2-C4-C5 179°; C7-C8-C9-C10 -39°; C11-C12-N13-O14 -180° | 0.21 |